# Computed vibrations (isolated molecules, harmonic)

## COc1cc(C(=O)O)ccn1, C7H7NO3

Vibrational wavenumbers, cm⁻¹: 51, 90, 161, 173, 186, 246, 272, 358, 427, 435, 530, 547, 624, 629, 648, 752, 763, 783, 865, 909, 910, 993, 1004, 1079, 1109, 1120, 1185, 1197, 1212, 1272, 1311, 1346, 1398, 1430, 1490, 1495, 1509, 1523, 1617, 1658, 1806, 3058, 3136, 3171, 3188, 3231, 3236, 3779
Zero-point energy: 358 kJ/mol
Entropy at 298.15 K (vibrations below 60 cm^-1 counted as 60): 405.2 J/(mol K)
Rotational constants (GHz): 2.644, 0.672, 0.538

## COc1cc(C(C)(C)C)ccn1, C10H15NO

Vibrational wavenumbers, cm⁻¹: 43, 89, 141, 169, 186, 230, 245, 268, 277, 290, 320, 328, 350, 388, 424, 485, 508, 533, 634, 682, 724, 760, 834, 839, 891, 919, 948, 957, 963, 984, 1005, 1048, 1054, 1084, 1132, 1140, 1185, 1213, 1235, 1247, 1269, 1300, 1327, 1364, 1401, 1401, 1430, 1432, 1487, 1488, 1491, 1493, 1494, 1507, 1510, 1513, 1522, 1530, 1606, 1659, 3030, 3032, 3036, 3054, 3106, 3107, 3112, 3113, 3117, 3121, 3131, 3166, 3176, 3206, 3226
Zero-point energy: 614 kJ/mol
Entropy at 298.15 K (vibrations below 60 cm^-1 counted as 60): 446.5 J/(mol K)
Rotational constants (GHz): 1.965, 0.552, 0.477

## COc1cc(C2CC2)ccn1, C9H11NO

Vibrational wavenumbers, cm⁻¹: 52, 100, 161, 163, 187, 245, 264, 324, 345, 478, 480, 560, 632, 665, 746, 756, 796, 832, 835, 871, 873, 932, 961, 983, 1004, 1052, 1066, 1078, 1082, 1133, 1135, 1185, 1186, 1207, 1213, 1233, 1291, 1327, 1348, 1398, 1448, 1476, 1494, 1494, 1510, 1519, 1526, 1611, 1664, 3055, 3133, 3149, 3152, 3166, 3176, 3179, 3200, 3204, 3235, 3248
Zero-point energy: 483 kJ/mol
Entropy at 298.15 K (vibrations below 60 cm^-1 counted as 60): 407.7 J/(mol K)
Rotational constants (GHz): 3.231, 0.604, 0.531